**Bond strengths, calculated (isolated molecules, 298.15 K, some bonds left out, from a machine-learned potential, ±2 kJ/mol)**

CSCC(=O)NCC(C)C

bond: radicals formed | bond dissociation enthalpy (kJ/mol)
- N-H: CSCC(=O)[N]CC(C)C + [H] | 457.2
- C-H: [CH2]C(C)CNC(=O)CSC + [H] | 424.7
- C-N: CSC[C]=O + CC(C)C[NH] | 413.9
- C-N: CSCC([NH])=O + [CH2]C(C)C | 412.7
- C-H: CSCC(=O)NC[C](C)C + [H] | 409.1
- C-H: CSCC(=O)N[CH]C(C)C + [H] | 403.7
- C-H: [CH2]SCC(=O)NCC(C)C + [H] | 395.8
- C-C: C[CH]CNC(=O)CSC + [CH3] | 376.3
- C-H: CS[CH]C(=O)NCC(C)C + [H] | 375.5
- C-C: [CH2]NC(=O)CSC + C[CH]C | 344.5
- C-C: [CH2]SC + CC(C)CN[C]=O | 342.3
- C-S: [CH3] + CC(C)CNC(=O)C[S] | 312.5
- C-S: C[S] + [CH2]C(=O)NCC(C)C | 298.7

CC(C)(C)C1CCCC(O)N1

- O-H: CC(C)(C)C1CCCC([O])N1 + [H] | 442.9
- C-H: [CH2]C(C)(C)C1CCCC(O)N1 + [H] | 423.7
- C-H: CC(C)(C)C1CC[CH]C(O)N1 + [H] | 423.5
- C-H: CC(C)(C)C1[CH]CCC(O)N1 + [H] | 417.3
- C-H: CC(C)(C)C1C[CH]CC(O)N1 + [H] | 413.7
- N-H: CC(C)(C)C1CCCC(O)[N]1 + [H] | 393.4
- C-O: CC(C)(C)C1CCC[CH]N1 + [OH] | 391.7
- C-H: CC(C)(C)C1CCC[C](O)N1 + [H] | 388.4
- C-H: CC(C)(C)[C]1CCCC(O)N1 + [H] | 382.5
- C-C: [CH3] + C[C](C)C1CCCC(O)N1 | 366.1
- C-C: C[C](C)C + OC1CCC[CH]N1 | 328.9

C=CCOC(=O)COC(F)(F)F

- C-F: C=CCOC(=O)CO[C](F)F + [F] | 535.3
- C-H: [CH]=CCOC(=O)COC(F)(F)F + [H] | 466.2
- C-H: C=[C]COC(=O)COC(F)(F)F + [H] | 460.6
- C-O: C=CCOC(=O)C[O] + F[C](F)F | 435.2
- C-O: C=CC[O] + O=[C]COC(F)(F)F | 419.6
- C-C: [CH]=C + [CH2]OC(=O)COC(F)(F)F | 419.2
- C-H: C=CCOC(=O)[CH]OC(F)(F)F + [H] | 388.8
- C-O: [CH2]C(=O)OCC=C + [O]C(F)(F)F | 377.5
- C-C: C=CCO[C]=O + [CH2]OC(F)(F)F | 374.3
- C-H: C=C[CH]OC(=O)COC(F)(F)F + [H] | 351.6
- C-O: [CH2]C=C + [O]C(=O)COC(F)(F)F | 319.5

Cc1c[nH]c(C(=O)O)n1

- C-H: Cc1[c][nH]c(C(=O)O)n1 + [H] | 505.8
- O-H: Cc1c[nH]c(C([O])=O)n1 + [H] | 475.5
- C-C: Cc1c[nH][c]n1 + O=[C]O | 474.1
- C-O: Cc1c[nH]c([C]=O)n1 + [OH] | 470.3
- C-C: [CH3] + O=C(O)c1n[c]c[nH]1 | 463.6
- C-H: [CH2]c1c[nH]c(C(=O)O)n1 + [H] | 384.0